## Computed bond dissociation enthalpies (gas phase, 298.15 K, some bonds left out, ±2 kJ/mol)

### CN1CNCC(C(F)(F)F)([Si](C)(C)C)C1

bond	radicals formed	bond dissociation enthalpy (kJ/mol)
C-N	methyl radical, [CH3] + C[Si](C)(C)C1(C(F)(F)F)C[N]CNC1	340
C-C	CN1CNC[C]([Si](C)(C)C)C1 + F[C](F)F	395
C-F	CN1CNCC([C](F)F)([Si](C)(C)C)C1 + fluorine atom, [F]	520
C-Si	CN1CNC[C](C(F)(F)F)C1 + C[Si](C)C	367
C-Si	CN1CNCC([Si](C)C)(C(F)(F)F)C1 + methyl radical, [CH3]	377
C-H	[CH2]N1CNCC(C(F)(F)F)([Si](C)(C)C)C1 + hydrogen atom, [H]	395
C-H	CN1[CH]NCC(C(F)(F)F)([Si](C)(C)C)C1 + hydrogen atom, [H]	390
N-H	CN1C[N]CC(C(F)(F)F)([Si](C)(C)C)C1 + hydrogen atom, [H]	406
C-H	[CH2][Si](C)(C)C1(C(F)(F)F)CNCN(C)C1 + hydrogen atom, [H]	425
C-H	CN1[CH]C(C(F)(F)F)([Si](C)(C)C)CNC1 + hydrogen atom, [H]	374

### CSN1CCN(C(=O)O)CC1

bond	radicals formed	bond dissociation enthalpy (kJ/mol)
C-S	methyl radical, [CH3] + O=C(O)N1CCN([S])CC1	245
N-S	C[S] + O=C(O)N1CC[N]CC1	261
C-N	CSN1CC[N]CC1 + O=[C]O	408
C-O	CSN1CCN([C]=O)CC1 + hydroxyl radical, [OH]	451
C-H	[CH2]SN1CCN(C(=O)O)CC1 + hydrogen atom, [H]	395
C-H	CSN1[CH]CN(C(=O)O)CC1 + hydrogen atom, [H]	393
C-H	CSN1C[CH]N(C(=O)O)CC1 + hydrogen atom, [H]	399
O-H	CSN1CCN(C([O])=O)CC1 + hydrogen atom, [H]	452

### CSCS(=O)(=O)O

bond	radicals formed	bond dissociation enthalpy (kJ/mol)
C-S	methyl radical, [CH3] + O=S(=O)(O)C[S]	321
C-S	C[S] + [CH2]S(=O)(=O)O	319
C-S	[CH2]SC + O=[S](=O)O	298
O-S	CSC[S](=O)=O + hydroxyl radical, [OH]	377
C-H	[CH2]SCS(=O)(=O)O + hydrogen atom, [H]	403
C-H	CS[CH]S(=O)(=O)O + hydrogen atom, [H]	390
O-H	CSCS([O])(=O)=O + hydrogen atom, [H]	428